## Reaction energies, calculated (isolated molecules, 298.15 K, from a machine-learned potential, ±3 kJ/mol)

| reaction | reaction enthalpy (kJ/mol) | Gibbs energy of reaction (kJ/mol) |
| --- | --- | --- |
| Cc1ccc(C(C)(C)C)cc1 + ClCl -> Cc1ccc(C(C)(C)C)cc1Cl + Cl | -128.8 | -123.7 |
| Cc1ccc(C(C)(C)C)cc1 + ClCl -> CC(C)(C)c1ccc(CCl)cc1 + Cl | -115.2 | -111.1 |
| Cc1ccc(C(F)(F)F)cc1 + O[N+](=O)[O-] -> Cc1ccc(C(F)(F)F)c([N+](=O)[O-])c1 + O | -93.6 | -86.6 |
| Cc1ccc(C(F)(F)F)cc1 + C -> Cc1ccc(C)cc1 + FC(F)F | 25.2 | 17.0 |
| Cc1ccc(CC(=O)O)cc1 + O[N+](=O)[O-] -> Cc1ccc(CC(=O)O)c([N+](=O)[O-])c1 + O | -124.1 | -115.1 |
| Cc1ccc(CC(=O)O)cc1 + CO -> COC(=O)Cc1ccc(C)cc1 + O | -21.5 | -15.8 |